Calculated bond dissociation enthalpy by substituent (isolated molecules, 298.15 K, ±0.6 kcal/mol)

substituent,molecule,product,bond dissociation enthalpy (kcal/mol)
carbamoyl,CC(=O)NCOc1cccc(C(N)=O)c1,CC(=O)NCOc1[c]c(C(N)=O)ccc1 + [H],110.4
aminomethyl,CC(=O)NCOc1cccc(CN)c1,CC(=O)NCOc1[c]c(CN)ccc1 + [H],112.2
isopropyl,CC(=O)NCOc1cccc(C(C)C)c1,CC(=O)NCOc1[c]c(C(C)C)ccc1 + [H],112.4
acetamido,CC(=O)NCOc1cccc(NC(C)=O)c1,CC(=O)NCOc1[c]c(NC(C)=O)ccc1 + [H],112.5
mercapto,CC(=O)NCOc1cccc(S)c1,CC(=O)NCOc1[c]c(S)ccc1 + [H],112.6
methylthio,CSc1cccc(OCNC(C)=O)c1,CSc1[c]c(OCNC(C)=O)ccc1 + [H],113.0
carboxy,CC(=O)NCOc1cccc(C(=O)O)c1,CC(=O)NCOc1[c]c(C(=O)O)ccc1 + [H],113.4
amino,CC(=O)NCOc1cccc(N)c1,CC(=O)NCOc1[c]c(N)ccc1 + [H],113.4
methoxycarbonyl,COC(=O)c1cccc(OCNC(C)=O)c1,COC(=O)c1[c]c(OCNC(C)=O)ccc1 + [H],114.1
acetoxy,CC(=O)NCOc1cccc(OC(C)=O)c1,CC(=O)NCOc1[c]c(OC(C)=O)ccc1 + [H],114.5
nitro,CC(=O)NCOc1cccc([N+](=O)[O-])c1,CC(=O)NCOc1[c]c([N+](=O)[O-])ccc1 + [H],116.6
fluoro,CC(=O)NCOc1cccc(F)c1,CC(=O)NCOc1[c]c(F)ccc1 + [H],117.3

substituent,molecule,product,bond dissociation enthalpy (kcal/mol)
cyclopropyl,NCc1cccc2ccc(C3CC3)cc12,NCc1cccc2[c]cc(C3CC3)cc12 + [H],112.5
dimethylamino,CN(C)c1ccc2cccc(CN)c2c1,CN(C)c1c[c]c2cccc(CN)c2c1 + [H],112.6
tert-butyl,CC(C)(C)c1ccc2cccc(CN)c2c1,CC(C)(C)c1c[c]c2cccc(CN)c2c1 + [H],112.6
isopropyl,CC(C)c1ccc2cccc(CN)c2c1,CC(C)c1c[c]c2cccc(CN)c2c1 + [H],112.7
aminomethyl,NCc1ccc2cccc(CN)c2c1,NCc1c[c]c2cccc(CN)c2c1 + [H],112.7
methylthio,CSc1ccc2cccc(CN)c2c1,CSc1c[c]c2cccc(CN)c2c1 + [H],112.9
H,1-aminomethylnaphthalene (NCc1cccc2ccccc12),NCc1cccc2[c]cccc12 + [H],112.9
formyl,NCc1cccc2ccc(C=O)cc12,NCc1cccc2[c]cc(C=O)cc12 + [H],113.0
carbamoyl,NCc1cccc2ccc(C(N)=O)cc12,NCc1cccc2[c]cc(C(N)=O)cc12 + [H],113.1
acetamido,CC(=O)Nc1ccc2cccc(CN)c2c1,CC(=O)Nc1c[c]c2cccc(CN)c2c1 + [H],113.1
acetoxy,CC(=O)Oc1ccc2cccc(CN)c2c1,CC(=O)Oc1c[c]c2cccc(CN)c2c1 + [H],113.3
cyano,N#Cc1ccc2cccc(CN)c2c1,N#Cc1c[c]c2cccc(CN)c2c1 + [H],113.5